Deprotonation enthalpies, calculated (isolated molecules, 298.15 K, ±2 kJ/mol)

**CC(=O)NC=CC=NC(=O)O**

ion formed,atom,deprotonation enthalpy (kJ/mol)
CC(=O)[N-]C=CC=NC(=O)O,N,1389.2
CC(=O)NC=CC=NC(=O)[O-],O,1395.2
[CH2-]C(=O)NC=CC=NC(=O)O,C,1456.1

**CC(=O)NC=CC=N[N+](=O)[O-]**

ion formed,atom,deprotonation enthalpy (kJ/mol)
CC(=O)[N-]C=CC=N[N+](=O)[O-],N,1369.1
[CH2-]C(=O)NC=CC=N[N+](=O)[O-],C,1448.3

**CC(=O)NN=CC=CC(C)(C)C**

ion formed,atom,deprotonation enthalpy (kJ/mol)
CC(=O)[N-]N=CC=CC(C)(C)C,N,1460.6
[CH2-]C(=O)NN=CC=CC(C)(C)C,C,1546.7